Calculated forces (±0.009 eV/Å), one bond to hydrogen stretched or pressed. Atoms in the order of the SMILES, hydrogens last

molecule                      bond    relaxed length (Å)  length (Å)  force on H, away from its neighbour (eV/Å)  energy above the relaxed shape (eV)
CN(/C=C/S)CC1CC1              C9–H22  1.080               1.297       -4.124                                      0.547
CC(=O)C/C=C/C=C/c1ccc(Cl)cc1  C7–H23  1.083               1.301       -4.106                                      0.545
FC(F)(F)O[SiH2]OCc1ccco1      C8–H16  1.089               1.306       -3.943                                      0.527